Conformers of COC(C)(CF)OC, calculated (isolated molecules, atoms numbered as in the SMILES, hydrogens last, from a machine-learned potential, ±0.4 kJ/mol):

{"conformer": "1", "shape": "C1-O2-C3-C4 175°; O2-C3-C5-F6 53°; O2-C3-O7-C8 -62°", "delta_e_kj_per_mol": 0.00}
{"conformer": "2", "shape": "C1-O2-C3-C4 -59°; O2-C3-C5-F6 -52°; O2-C3-O7-C8 58°", "delta_e_kj_per_mol": 8.27}
{"conformer": "3", "shape": "C1-O2-C3-C4 -41°; O2-C3-C5-F6 -69°; O2-C3-O7-C8 64°", "delta_e_kj_per_mol": 13.61}
{"conformer": "4", "shape": "C1-O2-C3-C4 21°; O2-C3-C5-F6 -71°; O2-C3-O7-C8 52°", "delta_e_kj_per_mol": 16.18}
{"conformer": "5", "shape": "C1-O2-C3-C4 -71°; O2-C3-C5-F6 64°; O2-C3-O7-C8 -105°", "delta_e_kj_per_mol": 20.14}

19
COC(C)(CF)OC conformer 1, 0.00 kJ/mol
C 0.6703 -2.0087 -0.0189
O 0.2980 -0.8935 0.7745
C -0.3708 0.1345 0.0939
C -0.7773 1.1294 1.1606
C -1.5773 -0.3644 -0.6916
F -2.4147 -1.0867 0.1361
O 0.4297 0.6960 -0.9227
C 1.6237 1.3111 -0.4700
H -0.1929 -2.6344 -0.2507
H 1.3730 -2.5840 0.5761
H 1.1538 -1.6923 -0.9436
H -1.5523 0.6878 1.7819
H 0.0720 1.3728 1.7936
H -1.1592 2.0366 0.6961
H -1.2608 -1.0052 -1.5116
H -2.1285 0.4858 -1.0881
H 2.2077 1.5332 -1.3578
H 1.4177 2.2405 0.0625
H 2.1878 0.6415 0.1798

19
COC(C)(CF)OC conformer 2, 8.27 kJ/mol
C -1.2048 1.3024 1.1268
O -1.0893 0.5407 -0.0621
C 0.2120 0.1047 -0.3620
C 1.1972 1.2490 -0.5292
C 0.0947 -0.6260 -1.6928
F -0.8912 -1.5926 -1.6756
O 0.7473 -0.6940 0.6643
C 0.0050 -1.8601 1.0038
H -0.7502 2.2885 1.0189
H -0.7476 0.7883 1.9726
H -2.2688 1.4224 1.3067
H 2.1331 0.8766 -0.9412
H 1.4136 1.6946 0.4377
H 0.7849 2.0048 -1.1945
H -0.1556 0.0894 -2.4747
H 1.0437 -1.1124 -1.9168
H -1.0616 -1.6468 1.0513
H 0.1734 -2.6610 0.2853
H 0.3641 -2.1684 1.9815

19
COC(C)(CF)OC conformer 3, 13.61 kJ/mol
C 1.5927 0.2412 -1.4092
O 1.1497 0.3740 -0.0687
C -0.0437 -0.2890 0.2998
C -1.1248 -0.2036 -0.7656
C 0.2463 -1.7302 0.6942
F 0.6299 -2.4688 -0.4164
O -0.4437 0.2690 1.5183
C -0.7861 1.6438 1.4763
H 2.5327 0.7824 -1.4625
H 1.7616 -0.7994 -1.6810
H 0.8912 0.6897 -2.1140
H -0.8806 -0.8368 -1.6148
H -1.2498 0.8190 -1.1151
H -2.0634 -0.5485 -0.3359
H -0.6450 -2.1905 1.1160
H 1.0611 -1.7400 1.4136
H -0.0015 2.2271 0.9977
H -0.8932 1.9578 2.5095
H -1.7333 1.8029 0.9577

19
COC(C)(CF)OC conformer 4, 16.18 kJ/mol
C -1.5651 0.2292 -1.2214
O -1.1292 -0.4779 -0.0757
C 0.0548 -0.0725 0.5678
C 0.4684 1.3591 0.2752
C -0.1878 -0.2838 2.0517
F -1.0910 0.6526 2.5206
O 1.1070 -0.9778 0.3025
C 1.3355 -1.2622 -1.0624
H -2.4369 -0.3080 -1.5832
H -1.8572 1.2509 -0.9782
H -0.8133 0.2504 -2.0120
H -0.3203 2.0494 0.5639
H 0.7020 1.5094 -0.7758
H 1.3583 1.5809 0.8597
H 0.7435 -0.1703 2.6024
H -0.6049 -1.2766 2.2019
H 0.4619 -1.7288 -1.5168
H 2.1685 -1.9577 -1.0933
H 1.6057 -0.3661 -1.6270